# Computed tautomers (isolated molecules, 298.15 K, from a machine-learned potential, ±0.4 kcal/mol)

tautomer A,tautomer B,ΔH (A to B) (kcal/mol),ΔG (A to B) (kcal/mol)
COC(=O)C(=N)C=CO,COC(=O)C(=N)CC=O,4.2,3.2
COC(=O)C(N)=CC=O,COC(=O)C(=N)CC=O,11.0,10.3